**Calculated proton affinities (gas phase, 298.15 K, ±0.6 kcal/mol)**

Oc1ccc2ccoc2c1:

ion formed	atom	proton affinity (kcal/mol)
[OH2+]c1ccc2ccoc2c1	O	179.7

Sc1cc2ccc(-c3ccccc3)cc2o1:

ion formed	atom	proton affinity (kcal/mol)
[SH2+]c1cc2ccc(-c3ccccc3)cc2o1	S	185.9

Sc1cc2ccc(Br)cc2o1:

ion formed	atom	proton affinity (kcal/mol)
[SH2+]c1cc2ccc(Br)cc2o1	S	181.5

Sc1cc2ccc(C3CC3)cc2o1:

ion formed	atom	proton affinity (kcal/mol)
[SH2+]c1cc2ccc(C3CC3)cc2o1	S	187.9

Sc1cc2ccc(Cc3ccccc3)cc2o1:

ion formed	atom	proton affinity (kcal/mol)
[SH2+]c1cc2ccc(Cc3ccccc3)cc2o1	S	187.3

Sc1ccc2cc(-c3ccccc3)oc2c1:

ion formed	atom	proton affinity (kcal/mol)
[SH2+]c1ccc2cc(-c3ccccc3)oc2c1	S	194.5

Sc1ccc2cc(Cc3ccccc3)oc2c1:

ion formed	atom	proton affinity (kcal/mol)
[SH2+]c1ccc2cc(Cc3ccccc3)oc2c1	S	195.1

Sc1ccc2cc(Cl)oc2c1:

ion formed	atom	proton affinity (kcal/mol)
[SH2+]c1ccc2cc(Cl)oc2c1	S	189.9

Sc1ccc2ccoc2c1:

ion formed	atom	proton affinity (kcal/mol)
[SH2+]c1ccc2ccoc2c1	S	191.5